Computed acidities (gas phase, 298.15 K, ±1.9 kJ/mol)

O=Cc1ccc(F)[nH]1:

ion formed: atom; deprotonation enthalpy (kJ/mol)
- O=Cc1ccc(F)[n-]1: N; 1398

O=Cc1ccc(O)[nH]1:

- O=Cc1ccc([O-])[nH]1: O; 1373
- O=Cc1ccc(O)[n-]1: N; 1416

O=Cc1ccc([N+](=O)[O-])[nH]1:

- O=Cc1ccc([N+](=O)[O-])[n-]1: N; 1355